**Isomers, computed (isolated molecules, 298.15 K)**

C16H31N2OPS (±1.3 kJ/mol)

isomer	enthalpy above the lowest of these (kJ/mol)
CNC[P@](C)S[C@@H]1C[C@H]2CCC[C@@]2(C(C)(C)CC(N)=O)C1	0
CNC[P@](C)S[C@H]1C[C@@H]2CCC[C@]2(C(C)(C)CC(N)=O)C1	1
CNC[P@](C)S[C@@H]1C[C@H]2CCC[C@]2(C(C)(C)CC(N)=O)C1	84

C9H15N3O2 (±1 kJ/mol)

isomer	enthalpy above the lowest of these (kJ/mol)
OCC[C@H]1CCC[C@@H]1Oc1cnn[nH]1	0
OCC[C@H]1CCC[C@H]1Oc1cnn[nH]1	2

C11H13Cl2N (±3 kJ/mol)

isomer	enthalpy above the lowest of these (kJ/mol)
C[C@]1(Cl)Cc2ccc(N)cc2C[C@@H]1Cl	0
CN(/C=C/c1ccc(Cl)cc1)CCCl	150
CN(/C=C/CCl)Cc1ccc(Cl)cc1	159

C5H5F5O3 (±2 kJ/mol)

isomer	enthalpy above the lowest of these (kJ/mol)
O=C(O)[C@H](CC(F)F)OC(F)(F)F	0
O=C(COC(F)(F)F)[C@H](O)C(F)F	89

C10H22N2O3Si (±1.1 kJ/mol)

isomer	enthalpy above the lowest of these (kJ/mol)
C[Si](C)(C)[C@H]1CCCC[C@@](O)(C[N+](=O)[O-])N1	0
C[Si](C)(C)[C@H]1CCCC[C@](O)(C[N+](=O)[O-])N1	6

C4H7BrN2O2 (±0.8 kJ/mol)

isomer	enthalpy above the lowest of these (kJ/mol)
CN(/C=C/[N+](=O)[O-])CBr	0
CN(/C=C\[N+](=O)[O-])CBr	26